# Geometry, calculated (gas phase, Å, at the energy minimum)

22
C7H10O4S
C 1.807 -0.544 1.105
C -0.626 -1.030 -0.693
O -0.987 0.628 -2.365
C -1.349 -0.719 -2.007
O 1.979 -1.674 0.734
H 2.634 1.043 2.267
C 0.108 1.031 -1.683
O 1.148 0.379 0.362
C 2.245 0.038 2.410
H -2.680 1.211 1.484
H -2.430 -0.758 -1.914
C -2.040 0.987 0.634
H -2.594 1.178 -0.282
H -0.339 -2.077 -0.634
H 1.374 0.102 3.061
H -1.025 -1.384 -2.808
H -1.156 1.619 0.679
C 0.603 -0.129 -0.833
O 0.574 2.125 -1.776
S -1.605 -0.756 0.795
H 1.372 -0.662 -1.398
H 2.989 -0.607 2.862

Structure: CS[C@H]1COC(=O)[C@H]1OC(C)=O

24
C7H13O2PS
C 1.032 -1.689 1.971
H 1.026 3.970 0.147
H -2.141 0.487 -2.471
S 0.257 2.159 -1.151
C 0.339 3.151 0.347
H 0.853 -2.181 -0.940
C 1.563 -1.373 -0.759
C -1.014 0.983 -0.655
H 0.725 2.555 1.173
H 0.658 -1.275 2.907
P 1.143 -0.358 0.714
H 1.635 -0.737 -1.640
O -1.729 -2.230 0.652
H 2.044 -2.054 2.149
H -0.464 -0.097 -2.470
H -1.060 0.275 1.422
H -0.639 3.560 0.590
C -1.447 -1.262 0.007
H 2.546 -1.810 -0.585
H 0.391 -2.514 1.668
H -1.904 1.546 -0.368
O -1.787 -1.158 -1.304
C -1.344 0.087 -1.852
C -0.684 -0.033 0.447

Structure: CS[C@H]1COC(=O)[C@H]1P(C)C